Computed reaction energies (isolated molecules, 298.15 K, from a machine-learned potential, ±4 kJ/mol)

reaction: reaction enthalpy (kJ/mol)
O=C(Nc1cncnc1)Nc1cnc2c(n1)CC2 + water (O) → Nc1cnc2c(n1)CC2 + O=C(O)Nc1cncnc1: 13.3